Electron affinities of radicals (calculated, gas phase, 298.15 K, ±0.5 kcal/mol)

radical,anion,electron affinity (kcal/mol)
C[C]1C(=O)NC(=O)C1c1ccc([N+](=O)[O-])cc1,C[C-]1C(=O)NC(=O)C1c1ccc([N+](=O)[O-])cc1,57.8
CC1C(=O)[N]C(=O)C1c1ccc([N+](=O)[O-])cc1,CC1C(=O)[N-]C(=O)C1c1ccc([N+](=O)[O-])cc1,104.4
CC1[C](c2ccc([N+](=O)[O-])cc2)C(=O)NC1=O,CC1C(=O)NC(=O)[C-]1c1ccc([N+](=O)[O-])cc1,70.6
N#C[CH]CC(=O)NCC(=O)O,N#C[CH-]CC(=O)NCC(=O)O,57.1
N#CC[CH]C(=O)NCC(=O)O,N#CC[CH-]C(=O)NCC(=O)O,67.2
N#CCCC(=O)[N]CC(=O)O,N#CCCC(=O)[N-]CC(=O)O,90.4
N#CCCC(=O)N[CH]C(=O)O,N#CCCC(=O)N[CH-]C(=O)O,49.3
N#CCCC(=O)NCC([O])=O,N#CCCC(=O)NCC(=O)[O-],99.5
[C]#CC(C)O[N+](=O)[O-],[C-]#CC(C)O[N+](=O)[O-],82.8
[NH]c1[nH]nnc1CCO,[NH-]c1[nH]nnc1CCO,50.5
NC1=C(CCO)N=N[N]1,Nc1[n-]nnc1CCO,64.5